Bond dissociation enthalpy by substituent (calculated, isolated molecules, 298.15 K, ±0.5 kcal/mol):

| substituent | molecule | product | bond dissociation enthalpy (kcal/mol) |
| --- | --- | --- | --- |
| amino | NCC(=O)Nc1cccc(CO)c1 | NCC(=O)Nc1c[c]cc(CO)c1 + [H] | 112.5 |
| cyclopropyl | O=C(CC1CC1)Nc1cccc(CO)c1 | O=C(CC1CC1)Nc1c[c]cc(CO)c1 + [H] | 112.6 |
| methoxy | COCC(=O)Nc1cccc(CO)c1 | COCC(=O)Nc1c[c]cc(CO)c1 + [H] | 112.6 |
| methylthio | CSCC(=O)Nc1cccc(CO)c1 | CSCC(=O)Nc1c[c]cc(CO)c1 + [H] | 112.6 |
| acetyl | CC(=O)CC(=O)Nc1cccc(CO)c1 | CC(=O)CC(=O)Nc1c[c]cc(CO)c1 + [H] | 112.6 |
| fluoro | O=C(CF)Nc1cccc(CO)c1 | O=C(CF)Nc1c[c]cc(CO)c1 + [H] | 112.7 |
| hydroxymethyl | O=C(CCO)Nc1cccc(CO)c1 | O=C(CCO)Nc1c[c]cc(CO)c1 + [H] | 112.7 |
| chloro | O=C(CCl)Nc1cccc(CO)c1 | O=C(CCl)Nc1c[c]cc(CO)c1 + [H] | 112.7 |

| substituent | molecule | product | bond dissociation enthalpy (kcal/mol) |
| --- | --- | --- | --- |
| vinyl | C=CCNC(=O)NCC(C)C | [CH2]C=C + CC(C)CNC([NH])=O | 75.0 |
| phenyl | CC(C)CNC(=O)NCc1ccccc1 | CC(C)CNC([NH])=O + [CH2]c1ccccc1 | 78.4 |
| formyl | CC(C)CNC(=O)NCC=O | CC(C)CNC([NH])=O + [CH2]C=O | 83.8 |
| methylthio | CSCNC(=O)NCC(C)C | [CH2]SC + CC(C)CNC([NH])=O | 83.9 |
| mercapto | CC(C)CNC(=O)NCS | CC(C)CNC([NH])=O + [CH2]S | 85.2 |
| acetamido | CC(=O)NCNC(=O)NCC(C)C | [CH2]NC(C)=O + CC(C)CNC([NH])=O | 89.2 |
| chloro | CC(C)CNC(=O)NCCl | CC(C)CNC([NH])=O + [CH2]Cl | 90.3 |
| methoxy | COCNC(=O)NCC(C)C | [CH2]OC + CC(C)CNC([NH])=O | 91.2 |

| substituent | molecule | product | bond dissociation enthalpy (kcal/mol) |
| --- | --- | --- | --- |
| cyclopropyl | CC(CC1CC1)C(C)(C)C | [CH2]C(CC1CC1)C(C)(C)C + [H] | 100.3 |
| mercapto | CC(CS)C(C)(C)C | [CH2]C(CS)C(C)(C)C + [H] | 100.7 |
| dimethylamino | CC(CN(C)C)C(C)(C)C | [CH2]C(CN(C)C)C(C)(C)C + [H] | 101.0 |
| nitro | CC(C[N+](=O)[O-])C(C)(C)C | [CH2]C(C[N+](=O)[O-])C(C)(C)C + [H] | 101.2 |
| methoxycarbonyl | COC(=O)CC(C)C(C)(C)C | [CH2]C(CC(=O)OC)C(C)(C)C + [H] | 101.4 |
| methoxy | COCC(C)C(C)(C)C | [CH2]C(COC)C(C)(C)C + [H] | 101.4 |
| phenyl | CC(Cc1ccccc1)C(C)(C)C | [CH2]C(Cc1ccccc1)C(C)(C)C + [H] | 101.4 |
| methylsulfonyl | CC(CS(C)(=O)=O)C(C)(C)C | [CH2]C(CS(C)(=O)=O)C(C)(C)C + [H] | 102.0 |